Computed electron affinities of radicals (gas phase, 298.15 K, from a machine-learned potential, ±1.9 kJ/mol):

radical: anion; electron affinity (kJ/mol)
- [O]Nc1cocn1: [O-]Nc1cocn1; 94.1
- O[N]c1cocn1: O[N-]c1cocn1; 115.7
- [O]Nc1csnn1: [O-]Nc1csnn1; 135.7
- O[N]c1csnn1: O[N-]c1csnn1; 165.7
- [O]Nc1n[nH]nc1Br: [O-]Nc1n[nH]nc1Br; 121.0
- O[N]c1n[nH]nc1Br: O[N-]c1n[nH]nc1Br; 176.9
- ONC1=N[N]N=C1Br: ONc1n[n-]nc1Br; 315.0
- [O]Nc1nc(O)no1: [O-]Nc1nc(O)no1; 194.4
- O[N]c1nc(O)no1: O[N-]c1nc(O)no1; 256.7
- [O]c1noc(NO)n1: [O-]c1noc(NO)n1; 307.8
- [O]Nc1ncc(Br)[nH]1: [O-]Nc1ncc(Br)[nH]1; 142.5
- O[N]c1ncc(Br)[nH]1: O[N-]c1ncc(Br)[nH]1; 163.4
- ONC1=NC=C(Br)[N]1: ONc1ncc(Br)[n-]1; 257.9
- [O]Nc1ncc2[nH]nnc2n1: [O-]Nc1ncc2[nH]nnc2n1; 160.9
- O[N]c1ncc2[nH]nnc2n1: O[N-]c1ncc2[nH]nnc2n1; 225.3
- ONc1ncc2c(n1)N=N[N]2: ONc1ncc2[n-]nnc2n1; 379.8
- [O]Nc1ncccc1OCCNc1cccc2ccccc12: [O-]Nc1ncccc1OCCNc1cccc2ccccc12; 196.0
- O[N]c1ncccc1OCCNc1cccc2ccccc12: O[N-]c1ncccc1OCCNc1cccc2ccccc12; 238.8
- ONc1ncccc1OCC[N]c1cccc2ccccc12: ONc1ncccc1OCC[N-]c1cccc2ccccc12; 209.3